## Conformers, computed (gas phase, atoms numbered as in the SMILES, hydrogens last, ±0.4 kJ/mol)

### O=C(N[C@H]1CCCN[C@H]2CCC[C@@H]21)c1cccnc1

{"conformer": "1", "shape": "O1-C2-N3-C4 -1°; C2-N3-C4-C5 79°; O1-C2-C14-C15 20°", "energy_above_the_lowest_kj_per_mol": 0.00}
{"conformer": "2", "shape": "O1-C2-N3-C4 3°; C2-N3-C4-C5 78°; O1-C2-C14-C15 -19°", "energy_above_the_lowest_kj_per_mol": 1.10}
{"conformer": "3", "shape": "O1-C2-N3-C4 0°; C2-N3-C4-C5 81°; O1-C2-C14-C15 21°", "energy_above_the_lowest_kj_per_mol": 1.73}
{"conformer": "4", "shape": "O1-C2-N3-C4 -2°; C2-N3-C4-C5 117°; O1-C2-C14-C15 -16°", "energy_above_the_lowest_kj_per_mol": 3.12}
{"conformer": "5", "shape": "O1-C2-N3-C4 -3°; C2-N3-C4-C5 129°; O1-C2-C14-C15 -22°", "energy_above_the_lowest_kj_per_mol": 5.44}

### O=C(N[C@H]1CCCN[C@@H]2CCC[C@H]21)c1cccnc1

{"conformer": "1", "shape": "O1-C2-N3-C4 5°; C2-N3-C4-C5 77°; O1-C2-C14-C15 -19°", "energy_above_the_lowest_kj_per_mol": 0.00}
{"conformer": "2", "shape": "O1-C2-N3-C4 0°; C2-N3-C4-C5 139°; O1-C2-C14-C15 -22°", "energy_above_the_lowest_kj_per_mol": 0.21}
{"conformer": "3", "shape": "O1-C2-N3-C4 2°; C2-N3-C4-C5 75°; O1-C2-C14-C15 -155°", "energy_above_the_lowest_kj_per_mol": 4.46}
{"conformer": "4", "shape": "O1-C2-N3-C4 1°; C2-N3-C4-C5 79°; O1-C2-C14-C15 155°", "energy_above_the_lowest_kj_per_mol": 5.01}
{"conformer": "5", "shape": "O1-C2-N3-C4 -3°; C2-N3-C4-C5 -66°; O1-C2-C14-C15 -151°", "energy_above_the_lowest_kj_per_mol": 11.00}

### OCCNCCl

{"conformer": "1", "shape": "H7-O1-C2-C3 -44°; O1-C2-C3-N4 60°; C2-C3-N4-C5 -165°; C3-N4-C5-Cl6 -62°", "energy_above_the_lowest_kj_per_mol": 0.00}
{"conformer": "2", "shape": "H7-O1-C2-C3 -85°; O1-C2-C3-N4 51°; C2-C3-N4-C5 67°; C3-N4-C5-Cl6 -74°", "energy_above_the_lowest_kj_per_mol": 2.31}
{"conformer": "3", "shape": "H7-O1-C2-C3 174°; O1-C2-C3-N4 -62°; C2-C3-N4-C5 -176°; C3-N4-C5-Cl6 -63°", "energy_above_the_lowest_kj_per_mol": 2.49}
{"conformer": "4", "shape": "H7-O1-C2-C3 79°; O1-C2-C3-N4 -80°; C2-C3-N4-C5 69°; C3-N4-C5-Cl6 -80°", "energy_above_the_lowest_kj_per_mol": 6.65}
{"conformer": "5", "shape": "H7-O1-C2-C3 64°; O1-C2-C3-N4 -179°; C2-C3-N4-C5 -172°; C3-N4-C5-Cl6 -62°", "energy_above_the_lowest_kj_per_mol": 10.24}

### CN(C)c1ccc(S(C)(=O)=O)nn1

{"conformer": "1", "shape": "C1-N2-C4-C5 -170°; C6-C7-S8-C9 136°", "energy_above_the_lowest_kj_per_mol": 0.00}
{"conformer": "2", "shape": "C1-N2-C4-C5 -13°; C6-C7-S8-C9 -139°", "energy_above_the_lowest_kj_per_mol": 0.10}

### CSCN(C)/C=C/c1ccccc1

{"conformer": "1", "shape": "C1-S2-C3-N4 -72°; S2-C3-N4-C5 -63°; C3-N4-C6-C7 -152°; C6-C7-C8-C9 -160°", "energy_above_the_lowest_kj_per_mol": 0.00}
{"conformer": "2", "shape": "C1-S2-C3-N4 63°; S2-C3-N4-C5 -154°; C3-N4-C6-C7 150°; C6-C7-C8-C9 -12°", "energy_above_the_lowest_kj_per_mol": 8.64}
{"conformer": "3", "shape": "C1-S2-C3-N4 175°; S2-C3-N4-C5 -71°; C3-N4-C6-C7 -156°; C6-C7-C8-C9 158°", "energy_above_the_lowest_kj_per_mol": 10.99}

### CNc1csnc1Cc1nnnc(B(O)O)c1[C@H](COC)[C@H](C)O

{"conformer": "1", "shape": "C1-N2-C3-C4 -13°; N6-C7-C8-C9 107°; C7-C8-C9-N10 94°; N12-C13-B14-O15 -8°; C13-B14-O15-H32 2°; hydrogen bond N2-H···N10 2.14 Å; hydrogen bond O15-H···N12 2.08 Å; hydrogen bond O24-H···O20 1.94 Å", "energy_above_the_lowest_kj_per_mol": 0.00}
{"conformer": "2", "shape": "C1-N2-C3-C4 10°; N6-C7-C8-C9 -103°; C7-C8-C9-N10 -74°; N12-C13-B14-O15 2°; C13-B14-O15-H32 0°; hydrogen bond N2-H···N10 2.08 Å; hydrogen bond O15-H···N12 2.07 Å; hydrogen bond O24-H···N6 2.26 Å; hydrogen bond O24-H···O20 2.14 Å", "energy_above_the_lowest_kj_per_mol": 8.83}
{"conformer": "3", "shape": "C1-N2-C3-C4 8°; N6-C7-C8-C9 -103°; C7-C8-C9-N10 -55°; N12-C13-B14-O15 -146°; C13-B14-O15-H32 176°; hydrogen bond N2-H···N10 2.09 Å; hydrogen bond O16-H···N12 2.26 Å", "energy_above_the_lowest_kj_per_mol": 24.14}
{"conformer": "4", "shape": "C1-N2-C3-C4 13°; N6-C7-C8-C9 25°; C7-C8-C9-N10 -95°; N12-C13-B14-O15 -8°; C13-B14-O15-H32 2°; hydrogen bond O15-H···N12 2.09 Å", "energy_above_the_lowest_kj_per_mol": 25.56}
{"conformer": "5", "shape": "C1-N2-C3-C4 -12°; N6-C7-C8-C9 -6°; C7-C8-C9-N10 93°; N12-C13-B14-O15 80°; C13-B14-O15-H32 -177°; hydrogen bond O24-H···O20 1.92 Å", "energy_above_the_lowest_kj_per_mol": 52.37}